# Conformers, computed (gas phase, atoms numbered as in the SMILES, hydrogens last, ±0.004 eV)

## ClC/N=C/Br

conformer: shape; relative energy (eV)
- 1: Cl1-C2-N3-C4 114°; 0.000
- 2: Cl1-C2-N3-C4 180°; 0.094

## ClC/N=C\Br

- 1: Cl1-C2-N3-C4 179°; 0.000
- 2: Cl1-C2-N3-C4 86°; 0.001

## FC(F)(F)/C=N/COc1ccccc1

conformer: shape | relative energy (eV)
- 1: F1-C2-C5-N6 -1°; C5-N6-C7-O8 3°; N6-C7-O8-C9 83°; C7-O8-C9-C10 169° | 0.000
- 2: F1-C2-C5-N6 -120°; C5-N6-C7-O8 1°; N6-C7-O8-C9 178°; C7-O8-C9-C10 3° | 0.050
- 3: F1-C2-C5-N6 -126°; C5-N6-C7-O8 -128°; N6-C7-O8-C9 -79°; C7-O8-C9-C10 -166° | 0.152
- 4: F1-C2-C5-N6 -121°; C5-N6-C7-O8 -124°; N6-C7-O8-C9 -78°; C7-O8-C9-C10 11° | 0.153

## FC(F)(F)/C=N\COc1ccccc1

- 1: F1-C2-C5-N6 -170°; C5-N6-C7-O8 -167°; N6-C7-O8-C9 75°; C7-O8-C9-C10 -1° | 0.000
- 2: F1-C2-C5-N6 169°; C5-N6-C7-O8 161°; N6-C7-O8-C9 76°; C7-O8-C9-C10 -6° | 0.006
- 3: F1-C2-C5-N6 158°; C5-N6-C7-O8 40°; N6-C7-O8-C9 75°; C7-O8-C9-C10 171° | 0.030
- 4: F1-C2-C5-N6 167°; C5-N6-C7-O8 165°; N6-C7-O8-C9 176°; C7-O8-C9-C10 -178° | 0.046

## FC(F)(F)/C=N\Cc1ccc(C(F)(F)F)cc1

- 1: F1-C2-C5-N6 -178°; C5-N6-C7-C8 120°; N6-C7-C8-C9 -122°; C10-C11-C12-F13 -89° | 0.000
- 2: F1-C2-C5-N6 60°; C5-N6-C7-C8 -119°; N6-C7-C8-C9 -57°; C10-C11-C12-F13 -36° | 0.000
- 3: F1-C2-C5-N6 -56°; C5-N6-C7-C8 -137°; N6-C7-C8-C9 139°; C10-C11-C12-F13 90° | 0.004
- 4: F1-C2-C5-N6 175°; C5-N6-C7-C8 139°; N6-C7-C8-C9 -147°; C10-C11-C12-F13 33° | 0.006

## FC(F)(F)C/N=C/C1CC1

- 1: F1-C2-C5-N6 60°; C2-C5-N6-C7 120°; N6-C7-C8-C9 -147° | 0.000
- 2: F1-C2-C5-N6 61°; C2-C5-N6-C7 121°; N6-C7-C8-C9 40° | 0.003